# Effects of one substituent, computed (isolated molecules, 298.15 K, ±2 kJ/mol)

## Deprotonation enthalpy

{"substituent": "nitro", "molecule": "O=C(O)CNC(=O)NC[N+](=O)[O-]", "product": "O=C(O)C[N-]C(=O)NC[N+](=O)[O-]", "deprotonation_enthalpy_kj_per_mol": 1384.5}
{"substituent": "cyano", "molecule": "N#CCNC(=O)NCC(=O)O", "product": "N#CCNC(=O)[N-]CC(=O)O", "deprotonation_enthalpy_kj_per_mol": 1386.0}
{"substituent": "bromo", "molecule": "O=C(O)CNC(=O)NCBr", "product": "O=C(O)C[N-]C(=O)NCBr", "deprotonation_enthalpy_kj_per_mol": 1386.9}
{"substituent": "chloro", "molecule": "O=C(O)CNC(=O)NCCl", "product": "O=C(O)C[N-]C(=O)NCCl", "deprotonation_enthalpy_kj_per_mol": 1390.3}
{"substituent": "carbamoyl", "molecule": "NC(=O)CNC(=O)NCC(=O)O", "product": "NC(=O)CNC(=O)[N-]CC(=O)O", "deprotonation_enthalpy_kj_per_mol": 1393.0}
{"substituent": "acetamido", "molecule": "CC(=O)NCNC(=O)NCC(=O)O", "product": "CC(=O)NCNC(=O)[N-]CC(=O)O", "deprotonation_enthalpy_kj_per_mol": 1396.4}
{"substituent": "trifluoromethyl", "molecule": "O=C(O)CNC(=O)NCC(F)(F)F", "product": "O=C(O)C[N-]C(=O)NCC(F)(F)F", "deprotonation_enthalpy_kj_per_mol": 1398.0}
{"substituent": "fluoro", "molecule": "O=C(O)CNC(=O)NCF", "product": "O=C(O)C[N-]C(=O)NCF", "deprotonation_enthalpy_kj_per_mol": 1400.0}
{"substituent": "mercapto", "molecule": "O=C(O)CNC(=O)NCS", "product": "O=C(O)C[N-]C(=O)NCS", "deprotonation_enthalpy_kj_per_mol": 1401.1}
{"substituent": "methylsulfonyl", "molecule": "CS(=O)(=O)CNC(=O)NCC(=O)O", "product": "CS(=O)(=O)CNC(=O)[N-]CC(=O)O", "deprotonation_enthalpy_kj_per_mol": 1403.6}
{"substituent": "hydroxy", "molecule": "O=C(O)CNC(=O)NCO", "product": "O=C(O)C[N-]C(=O)NCO", "deprotonation_enthalpy_kj_per_mol": 1404.5}
{"substituent": "hydroxymethyl", "molecule": "O=C(O)CNC(=O)NCCO", "product": "O=C(O)C[N-]C(=O)NCCO", "deprotonation_enthalpy_kj_per_mol": 1404.9}
{"substituent": "formyl", "molecule": "O=CCNC(=O)NCC(=O)O", "product": "O=CCNC(=O)[N-]CC(=O)O", "deprotonation_enthalpy_kj_per_mol": 1405.8}
{"substituent": "acetoxy", "molecule": "CC(=O)OCNC(=O)NCC(=O)O", "product": "CC(=O)OCNC(=O)[N-]CC(=O)O", "deprotonation_enthalpy_kj_per_mol": 1406.1}
{"substituent": "ethynyl", "molecule": "C#CCNC(=O)NCC(=O)O", "product": "C#CCNC(=O)[N-]CC(=O)O", "deprotonation_enthalpy_kj_per_mol": 1410.8}
{"substituent": "methylthio", "molecule": "CSCNC(=O)NCC(=O)O", "product": "CSCNC(=O)[N-]CC(=O)O", "deprotonation_enthalpy_kj_per_mol": 1410.9}
{"substituent": "amino", "molecule": "NCNC(=O)NCC(=O)O", "product": "NCNC(=O)[N-]CC(=O)O", "deprotonation_enthalpy_kj_per_mol": 1412.0}
{"substituent": "phenyl", "molecule": "O=C(O)CNC(=O)NCc1ccccc1", "product": "O=C(O)C[N-]C(=O)NCc1ccccc1", "deprotonation_enthalpy_kj_per_mol": 1412.8}
{"substituent": "benzyl", "molecule": "O=C(O)CNC(=O)NCCc1ccccc1", "product": "O=C(O)C[N-]C(=O)NCCc1ccccc1", "deprotonation_enthalpy_kj_per_mol": 1413.9}
{"substituent": "methoxy", "molecule": "COCNC(=O)NCC(=O)O", "product": "COCNC(=O)[N-]CC(=O)O", "deprotonation_enthalpy_kj_per_mol": 1414.6}
{"substituent": "vinyl", "molecule": "C=CCNC(=O)NCC(=O)O", "product": "C=CCNC(=O)[N-]CC(=O)O", "deprotonation_enthalpy_kj_per_mol": 1416.3}
{"substituent": "cyclopropyl", "molecule": "O=C(O)CNC(=O)NCC1CC1", "product": "O=C(O)C[N-]C(=O)NCC1CC1", "deprotonation_enthalpy_kj_per_mol": 1419.8}
{"substituent": "methoxycarbonyl", "molecule": "COC(=O)CNC(=O)NCC(=O)O", "product": "COC(=O)CNC(=O)[N-]CC(=O)O", "deprotonation_enthalpy_kj_per_mol": 1420.0}
{"substituent": "isopropyl", "molecule": "CC(C)CNC(=O)NCC(=O)O", "product": "CC(C)CNC(=O)[N-]CC(=O)O", "deprotonation_enthalpy_kj_per_mol": 1420.1}
{"substituent": "tert-butyl", "molecule": "CC(C)(C)CNC(=O)NCC(=O)O", "product": "CC(C)(C)CNC(=O)[N-]CC(=O)O", "deprotonation_enthalpy_kj_per_mol": 1420.9}
{"substituent": "acetyl", "molecule": "CC(=O)CNC(=O)NCC(=O)O", "product": "CC(=O)CNC(=O)[N-]CC(=O)O", "deprotonation_enthalpy_kj_per_mol": 1421.3}
{"substituent": "ethyl", "molecule": "CCCNC(=O)NCC(=O)O", "product": "CCCNC(=O)[N-]CC(=O)O", "deprotonation_enthalpy_kj_per_mol": 1421.7}
{"substituent": "methyl", "molecule": "CCNC(=O)NCC(=O)O", "product": "CCNC(=O)[N-]CC(=O)O", "deprotonation_enthalpy_kj_per_mol": 1423.2}
{"substituent": "aminomethyl", "molecule": "NCCNC(=O)NCC(=O)O", "product": "NCCNC(=O)[N-]CC(=O)O", "deprotonation_enthalpy_kj_per_mol": 1423.3}
{"substituent": "H", "molecule": "CNC(=O)NCC(=O)O", "product": "CNC(=O)[N-]CC(=O)O", "deprotonation_enthalpy_kj_per_mol": 1425.4}
{"substituent": "dimethylamino", "molecule": "CN(C)CNC(=O)NCC(=O)O", "product": "CN(C)CNC(=O)[N-]CC(=O)O", "deprotonation_enthalpy_kj_per_mol": 1442.6}

## Proton affinity

{"substituent": "chloromethyl", "molecule": "O=CN(CCCl)Cc1ccc(F)cc1", "product": "[OH+]=CN(CCCl)Cc1ccc(F)cc1", "proton_affinity_kj_per_mol": 885.9}
{"substituent": "H", "molecule": "CN(C=O)Cc1ccc(F)cc1", "product": "CN(C=[OH+])Cc1ccc(F)cc1", "proton_affinity_kj_per_mol": 888.2}
{"substituent": "carboxy", "molecule": "O=CN(CC(=O)O)Cc1ccc(F)cc1", "product": "O=C(O)CN(C=[OH+])Cc1ccc(F)cc1", "proton_affinity_kj_per_mol": 888.3}
{"substituent": "2-thienyl", "molecule": "O=CN(Cc1ccc(F)cc1)Cc1cccs1", "product": "[OH+]=CN(Cc1ccc(F)cc1)Cc1cccs1", "proton_affinity_kj_per_mol": 898.3}
{"substituent": "oxiranyl", "molecule": "O=CN(Cc1ccc(F)cc1)CC1CO1", "product": "[OH+]=CN(Cc1ccc(F)cc1)CC1CO1", "proton_affinity_kj_per_mol": 914.7}
{"substituent": "amino", "molecule": "NCN(C=O)Cc1ccc(F)cc1", "product": "NCN(C=[OH+])Cc1ccc(F)cc1", "proton_affinity_kj_per_mol": 918.2}